Bond dissociation enthalpy by substituent, computed (gas phase, 298.15 K, from a machine-learned potential, ±0.5 kcal/mol):

substituent	molecule	product	bond dissociation enthalpy (kcal/mol)
dimethylamino	CN(C)CC(=O)CN[N+](=O)[O-]	CN(C)[CH]C(=O)CN[N+](=O)[O-] + [H]	77.0
ethynyl	C#CCC(=O)CN[N+](=O)[O-]	C#C[CH]C(=O)CN[N+](=O)[O-] + [H]	84.2
methylthio	CSCC(=O)CN[N+](=O)[O-]	CS[CH]C(=O)CN[N+](=O)[O-] + [H]	85.0
acetoxy	CC(=O)OCC(=O)CN[N+](=O)[O-]	CC(=O)O[CH]C(=O)CN[N+](=O)[O-] + [H]	90.7
tert-butyl	CC(C)(C)CC(=O)CN[N+](=O)[O-]	CC(C)(C)[CH]C(=O)CN[N+](=O)[O-] + [H]	92.3
nitro	O=C(CN[N+](=O)[O-])C[N+](=O)[O-]	O=C([CH][N+](=O)[O-])CN[N+](=O)[O-] + [H]	96.2
H	CC(=O)CN[N+](=O)[O-]	[CH2]C(=O)CN[N+](=O)[O-] + [H]	96.6
methylsulfonyl	CS(=O)(=O)CC(=O)CN[N+](=O)[O-]	CS(=O)(=O)[CH]C(=O)CN[N+](=O)[O-] + [H]	99.8